Reaction enthalpies from bond strengths (calculated, isolated molecules, 298.15 K, bond dissociation enthalpies in kcal/mol, ±0.6 kcal/mol)

CC(C)(C)CC=CC(=O)CCl + hydrogen fluoride (F) → FCCl + CC(C)(C)CC=CC=O; broken C-C in CC(C)(C)CC=CC(=O)CCl 79.1, F-H in hydrogen fluoride (F) 136.3; formed C-F in FCCl 109.7, C-H in CC(C)(C)CC=CC=O 90.3; ΔH 215.4 - 200.0 = 15.4 kcal/mol

CC(=O)C=CN(C)Cc1ccccc1 + chlorine (ClCl) → chlorobenzene (Clc1ccccc1) + CC(=O)C=CN(C)CCl; broken C-C in CC(=O)C=CN(C)Cc1ccccc1 93.8, Cl-Cl in chlorine (ClCl) 57.8; formed C-Cl in chlorobenzene (Clc1ccccc1) 96.9, C-Cl in CC(=O)C=CN(C)CCl 77.2; ΔH 151.6 - 174.1 = -22.5 kcal/mol

CC(CO)c1c[nH]cn1 + hydrogen chloride (Cl) → Clc1c[nH]cn1 + 1-propanol (CCCO); broken C-C in CC(CO)c1c[nH]cn1 110.8, Cl-H in hydrogen chloride (Cl) 103.0; formed C-Cl in Clc1c[nH]cn1 99.9, C-H in 1-propanol (CCCO) 99.0; ΔH 213.8 - 198.9 = 14.9 kcal/mol

Fc1cccc2cc(C(F)(F)F)[nH]c12 + hydrogen fluoride (F) → fluorine (FF) + FC(F)(F)c1cc2ccccc2[nH]1; broken F-C in Fc1cccc2cc(C(F)(F)F)[nH]c12 125.9, F-H in hydrogen fluoride (F) 136.3; formed F-F in fluorine (FF) 38.3, C-H in FC(F)(F)c1cc2ccccc2[nH]1 113.2; ΔH 262.2 - 151.5 = 110.7 kcal/mol

C=Cc1cc(C(C)(C)C)ccn1 + hydrogen sulfide (S) → C=CS + CC(C)(C)c1ccncc1; broken C-C in C=Cc1cc(C(C)(C)C)ccn1 112.3, S-H in hydrogen sulfide (S) 90.9; formed C-S in C=CS 86.2, C-H in CC(C)(C)c1ccncc1 107.1; ΔH 203.2 - 193.3 = 9.9 kcal/mol

COCC(=O)C=CCBr + methane (C) → CCC=CC(=O)COC + hydrogen bromide (Br); broken C-Br in COCC(=O)C=CCBr 51.8, C-H in methane (C) 104.7; formed C-C in CCC=CC(=O)COC 71.8, Br-H in hydrogen bromide (Br) 87.2; ΔH 156.5 - 159.0 = -2.5 kcal/mol